Enthalpies of isomers of C10H10N2O2 (computed, gas phase, 298.15 K, ±1 kJ/mol)

| isomer | relative enthalpy (kJ/mol) |
| --- | --- |
| NC(=O)/N=C/C=C\Oc1ccccc1 | 5 |
| NC(=O)/N=C\C=C\Oc1ccccc1 | 14 |
| NC(=O)/N=C/C=C/Oc1ccccc1 | 0 |
| NC(=O)/N=C\C=C/Oc1ccccc1 | 17 |